Bond dissociation enthalpies, calculated (gas phase, 298.15 K, some bonds left out, ±0.5 kcal/mol)

COC(=O)c1ccc(Cc2ccccc2)o1:

bond: radicals formed, bond dissociation enthalpy (kcal/mol)
C-H: COC(=O)c1ccc([CH]c2ccccc2)o1 + [H] (hydrogen atom), 79.8
C-C: [CH2]c1ccc(C(=O)OC)o1 + [c]1ccccc1 (phenyl radical), 87.2
C-O: [CH3] (methyl radical) + [O]C(=O)c1ccc(Cc2ccccc2)o1, 88.1
C-H: [CH2]OC(=O)c1ccc(Cc2ccccc2)o1 + [H] (hydrogen atom), 99.1
C-O: C[O] (methoxy radical) + O=[C]c1ccc(Cc2ccccc2)o1, 99.1
C-C: COC(=O)c1cc[c]o1 + [CH2]c1ccccc1 (benzyl radical), 100.6
C-H: COC(=O)c1ccc(Cc2c[c]ccc2)o1 + [H] (hydrogen atom), 112.7
C-H: COC(=O)c1ccc(Cc2[c]cccc2)o1 + [H] (hydrogen atom), 112.9
C-H: COC(=O)c1ccc(Cc2cc[c]cc2)o1 + [H] (hydrogen atom), 112.9
C-C: CO[C]=O + [c]1ccc(Cc2ccccc2)o1, 114.2
C-H: COC(=O)c1[c]cc(Cc2ccccc2)o1 + [H] (hydrogen atom), 120.4
C-H: COC(=O)c1c[c]c(Cc2ccccc2)o1 + [H] (hydrogen atom), 120.7

COC(=O)c1ccc(Cl)o1:

C-O: [CH3] (methyl radical) + [O]C(=O)c1ccc(Cl)o1, 89.2
C-H: [CH2]OC(=O)c1ccc(Cl)o1 + [H] (hydrogen atom), 99.4
C-O: C[O] (methoxy radical) + O=[C]c1ccc(Cl)o1, 99.7
C-Cl: COC(=O)c1cc[c]o1 + [Cl] (chlorine atom), 100.9
C-C: CO[C]=O + Clc1cc[c]o1, 114.4
C-H: COC(=O)c1[c]cc(Cl)o1 + [H] (hydrogen atom), 121.0
C-H: COC(=O)c1c[c]c(Cl)o1 + [H] (hydrogen atom), 121.6

COC(=O)c1ccc(N)o1:

N-H: COC(=O)c1ccc([NH])o1 + [H] (hydrogen atom), 80.2
C-O: [CH3] (methyl radical) + Nc1ccc(C([O])=O)o1, 87.7
C-O: C[O] (methoxy radical) + Nc1ccc([C]=O)o1, 98.1
C-H: [CH2]OC(=O)c1ccc(N)o1 + [H] (hydrogen atom), 98.8
C-N: COC(=O)c1cc[c]o1 + [NH2] (amino radical), 112.8
C-C: CO[C]=O + Nc1cc[c]o1, 116.4
C-H: COC(=O)c1[c]cc(N)o1 + [H] (hydrogen atom), 120.2
C-H: COC(=O)c1c[c]c(N)o1 + [H] (hydrogen atom), 120.8

COC(=O)c1ccc(O)o1:

O-H: COC(=O)c1ccc([O])o1 + [H] (hydrogen atom), 69.2
C-O: [CH3] (methyl radical) + [O]C(=O)c1ccc(O)o1, 88.4
C-O: C[O] (methoxy radical) + O=[C]c1ccc(O)o1, 98.6
C-H: [CH2]OC(=O)c1ccc(O)o1 + [H] (hydrogen atom), 99.0
C-O: COC(=O)c1cc[c]o1 + [OH] (hydroxyl radical), 119.4
C-H: COC(=O)c1[c]cc(O)o1 + [H] (hydrogen atom), 120.4
C-H: COC(=O)c1c[c]c(O)o1 + [H] (hydrogen atom), 121.9